Reaction enthalpies from bond strengths, calculated (gas phase, 298.15 K, bond dissociation enthalpies in kJ/mol, ±1.9 kJ/mol)

CC(=O)CC(N)O + N (ammonia) → CC(N)=O (acetamide) + CC(N)O
Broken: C-C in CC(=O)CC(N)O 364, N-H in N (ammonia) 449
Formed: C-N in CC(N)=O (acetamide) 410, C-H in CC(N)O 429
ΔH = 813 - 839 = -26 kJ/mol